# Electron affinities of radicals, calculated (isolated molecules, 298.15 K, machine-learned potential, ±0.02 eV)

radical: anion; electron affinity (eV)
CCCC=CCC[NH]: CCCC=CCC[NH-]; 0.804
[NH]C1CCN(F)C(=O)C1: [NH-]C1CCN(F)C(=O)C1; 1.527
CCC(O)(Cc1ccc([NH])cc1)OC: CCC(O)(Cc1ccc([NH-])cc1)OC; 1.772
CN(CC(C)(C)C)C(=O)[CH]CF: CN(CC(C)(C)C)C(=O)[CH-]CF; 2.026
NC1[CH]C(=O)N(F)CC1: NC1[CH-]C(=O)N(F)CC1; 2.105
CN(C)C1=C(NC(=O)C2(OC(F)(F)F)OCCCO2)[N]C=N1: CN(C)c1nc[n-]c1NC(=O)C1(OC(F)(F)F)OCCCO1; 2.175
[CH2]C(=O)Cc1ccc(C(=O)OC)cc1: [CH2-]C(=O)Cc1ccc(C(=O)OC)cc1; 2.215
[CH2]C(=O)OC(=N)COC: [CH2-]C(=O)OC(=N)COC; 2.437
COC(=O)c1ccc([CH]C(C)=O)cc1: COC(=O)c1ccc([CH-]C(C)=O)cc1; 2.459
O=C(O)[CH]c1cc[nH]c(=O)c1: O=C(O)[CH-]c1cc[nH]c(=O)c1; 2.556
CCC([O])(Cc1ccc(N)cc1)OC: CCC([O-])(Cc1ccc(N)cc1)OC; 2.578
O=C(O)CC1=CC(=O)[N]C=C1: O=C(O)Cc1cc[n-]c(=O)c1; 3.110
COP(=O)([CH]C(=O)NC[N+](=O)[O-])OC: COP(=O)([CH-]C(=O)NC[N+](=O)[O-])OC; 3.145
[NH]C(=O)c1ncc(C=O)cn1: [NH-]C(=O)c1ncc(C=O)cn1; 3.213
CC(C)(C)C1=N[N]C(C#N)=C1: CC(C)(C)c1cc(C#N)[n-]n1; 3.677
COP(=O)(CC(=O)[N]C[N+](=O)[O-])OC: COP(=O)(CC(=O)[N-]C[N+](=O)[O-])OC; 3.803
[O]C(=O)Cc1cc[nH]c(=O)c1: O=C([O-])Cc1cc[nH]c(=O)c1; 3.860